Computed isomers of C4H8ClNOSi (isolated molecules, 298.15 K, ±0.8 kJ/mol)

| isomer | ΔH relative to the lowest isomer listed (kJ/mol) |
| --- | --- |
| O=C(C[SiH3])/N=C/CCl | 0.0 |
| O=C(C[SiH3])/N=C\CCl | 5.3 |